**Computed bond strengths (gas phase, 298.15 K, ±2 kJ/mol)**

**CSCC(=O)OCS**

bond	radicals formed	bond dissociation enthalpy (kJ/mol)
C-S	C[S] + [CH2]C(=O)OCS	285.1
C-S	[CH2]OC(=O)CSC + [SH]	311.9
C-S	[CH3] + O=C(C[S])OCS	315.1
C-O	CSCC([O])=O + [CH2]S	336.4
C-C	[CH2]SC + O=[C]OCS	358.1
C-H	CS[CH]C(=O)OCS + [H]	358.1
S-H	CSCC(=O)OC[S] + [H]	366.9
C-H	[CH2]SCC(=O)OCS + [H]	396.3
C-H	CSCC(=O)O[CH]S + [H]	404.7
C-O	CSC[C]=O + [O]CS	413.2

**CSCOC(=O)CC#N**

bond	radicals formed	bond dissociation enthalpy (kJ/mol)
C-S	C[S] + [CH2]OC(=O)CC#N	307.2
C-S	[CH3] + N#CCC(=O)OC[S]	312.0
C-C	CSCO[C]=O + [CH2]C#N	347.8
C-O	[CH2]SC + N#CCC([O])=O	350.8
C-H	CSCOC(=O)[CH]C#N + [H]	384.3
C-H	CS[CH]OC(=O)CC#N + [H]	397.3
C-H	[CH2]SCOC(=O)CC#N + [H]	405.0
C-O	CSC[O] + N#CC[C]=O	412.4
C-C	[CH2]C(=O)OCSC + [C]#N	474.9

**CSCOC(=O)CC=O**

bond	radicals formed	bond dissociation enthalpy (kJ/mol)
C-S	C[S] + [CH2]OC(=O)CC=O	304.7
C-S	[CH3] + O=CCC(=O)OC[S]	310.3
C-C	[CH2]C(=O)OCSC + [CH]=O	327.2
C-O	[CH2]SC + [O]C(=O)CC=O	347.2
C-C	CSCO[C]=O + [CH2]C=O	354.4
C-H	CSCOC(=O)C[C]=O + [H]	375.9
C-H	CSCOC(=O)[CH]C=O + [H]	384.5
C-H	CS[CH]OC(=O)CC=O + [H]	398.5
C-H	[CH2]SCOC(=O)CC=O + [H]	398.9
C-O	CSC[O] + O=[C]CC=O	409.3